## Electron affinities of radicals (calculated, isolated molecules, 298.15 K, machine-learned potential, ±0.5 kcal/mol)

| radical | anion | electron affinity (kcal/mol) |
| --- | --- | --- |
| N[C](N)C(=O)NCCO | N[C-](N)C(=O)NCCO | 27.2 |
| [CH2]C(=O)NCC(OC)(OC)C(C)C | [CH2-]C(=O)NCC(OC)(OC)C(C)C | 36.5 |
| O=C1OCC[C]1F | O=C1OCC[C-]1F | 39.6 |
| [NH]C(N)C(=O)NCCO | [NH-]C(N)C(=O)NCCO | 47.2 |
| [CH2]C(=O)OCC=Cc1cccc(SC)c1 | [CH2-]C(=O)OCC=Cc1cccc(SC)c1 | 49.9 |
| [CH2]S(=O)C1=CCCC1[N+](=O)[O-] | [CH2-]S(=O)C1=CCCC1[N+](=O)[O-] | 51.8 |
| C=CC(C[O])OCC=Cc1cccs1 | C=CC(C[O-])OCC=Cc1cccs1 | 55.4 |
| NC(N)C(=O)NCC[O] | NC(N)C(=O)NCC[O-] | 57.2 |
| COC(C[N]C(C)=O)(OC)C(C)C | COC(C[N-]C(C)=O)(OC)C(C)C | 65.0 |
| NC(N)C(=O)[N]CCO | NC(N)C(=O)[N-]CCO | 77.4 |